## Conformers of CS(=O)(=O)CNNc1nncc(Br)n1, computed (isolated molecules, atoms numbered as in the SMILES, hydrogens last, from a machine-learned potential, ±0.004 eV)

conformer: shape | energy above the lowest (eV)
1: C1-S2-C5-N6 66°; S2-C5-N6-N7 82°; C5-N6-N7-C8 67°; N6-N7-C8-N9 15° | 0.000
2: C1-S2-C5-N6 -66°; S2-C5-N6-N7 177°; C5-N6-N7-C8 85°; N6-N7-C8-N9 164° | 0.080
3: C1-S2-C5-N6 66°; S2-C5-N6-N7 65°; C5-N6-N7-C8 -105°; N6-N7-C8-N9 -169° | 0.114
4: C1-S2-C5-N6 53°; S2-C5-N6-N7 -101°; C5-N6-N7-C8 -83°; N6-N7-C8-N9 13° | 0.147